Conformers (computed, isolated molecules, atoms numbered as in the SMILES, hydrogens last, from a machine-learned potential, ±0.1 kcal/mol):

COc1ccc(C(=O)CC(=O)C(N)=O)cc1

conformer: shape | ΔE (kcal/mol)
- 1: C1-O2-C3-C4 -1°; C5-C6-C7-O8 2°; C6-C7-C9-C10 171°; C7-C9-C10-O11 109°; C9-C10-C12-N13 171° | 0.00
- 2: C1-O2-C3-C4 180°; C5-C6-C7-O8 -2°; C6-C7-C9-C10 -170°; C7-C9-C10-O11 -110°; C9-C10-C12-N13 -172° | 0.00
- 3: C1-O2-C3-C4 180°; C5-C6-C7-O8 -178°; C6-C7-C9-C10 176°; C7-C9-C10-O11 106°; C9-C10-C12-N13 170° | 0.02
- 4: C1-O2-C3-C4 0°; C5-C6-C7-O8 2°; C6-C7-C9-C10 167°; C7-C9-C10-O11 111°; C9-C10-C12-N13 172° | 0.04
- 5: C1-O2-C3-C4 -180°; C5-C6-C7-O8 172°; C6-C7-C9-C10 -67°; C7-C9-C10-O11 -50°; C9-C10-C12-N13 175° | 0.89

OB(O)c1ocnc1S[C@@H]1C[C@@H]2CCCC[C@H]2CCS1

- 1: H21-O1-B2-O3 179°; O1-B2-O3-H22 0°; O1-B2-C4-O5 179°; N7-C8-S9-C10 78°; C8-S9-C10-C11 -69°; C11 on C12 equatorial; C18 on C17 equatorial | 0.00
- 2: H21-O1-B2-O3 -180°; O1-B2-O3-H22 -1°; O1-B2-C4-O5 -2°; N7-C8-S9-C10 -126°; C8-S9-C10-C11 -179°; C11 on C12 equatorial; C18 on C17 equatorial | 3.16
- 3: H21-O1-B2-O3 -1°; O1-B2-O3-H22 -1°; O1-B2-C4-O5 176°; N7-C8-S9-C10 26°; C8-S9-C10-C11 -170°; C11 on C12 equatorial; C18 on C17 equatorial | 5.95
- 4: H21-O1-B2-O3 -3°; O1-B2-O3-H22 -1°; O1-B2-C4-O5 174°; N7-C8-S9-C10 31°; C8-S9-C10-C11 -161° | 10.34
- 5: H21-O1-B2-O3 -1°; O1-B2-O3-H22 -3°; O1-B2-C4-O5 -7°; N7-C8-S9-C10 37°; C8-S9-C10-C11 -163° | 10.38

COC(=O)/C(C[Si](C)(C)C)=N/O

- 1: C1-O2-C3-O4 1°; O2-C3-C5-C6 -170°; C3-C5-C6-Si7 88°; C5-C6-Si7-C8 -54°; C5-N11-O12-H27 -178° | 0.00
- 2: C1-O2-C3-O4 1°; O2-C3-C5-C6 -172°; C3-C5-C6-Si7 88°; C5-C6-Si7-C8 -179°; C5-N11-O12-H27 -178° | 0.02
- 3: C1-O2-C3-O4 1°; O2-C3-C5-C6 22°; C3-C5-C6-Si7 83°; C5-C6-Si7-C8 -179°; C5-N11-O12-H27 -178° | 1.66

COC(=O)/C(C[Si](C)(C)C)=N\O

- 1: C1-O2-C3-O4 3°; O2-C3-C5-C6 -100°; C3-C5-C6-Si7 -70°; C5-C6-Si7-C8 -158°; C5-N11-O12-H27 -180° | 0.00
- 2: C1-O2-C3-O4 -2°; O2-C3-C5-C6 107°; C3-C5-C6-Si7 -72°; C5-C6-Si7-C8 74°; C5-N11-O12-H27 -177° | 0.09
- 3: C1-O2-C3-O4 -2°; O2-C3-C5-C6 114°; C3-C5-C6-Si7 -73°; C5-C6-Si7-C8 -56°; C5-N11-O12-H27 -177° | 0.09

CC/C(=N/c1cccnc1)c1nnnn1C(C)C

- 1: C1-C2-C3-N4 1°; C3-N4-C5-C6 52°; C2-C3-C11-N12 59°; N14-N15-C16-C17 58° | 0.00
- 2: C1-C2-C3-N4 117°; C3-N4-C5-C6 135°; C2-C3-C11-N12 -55°; N14-N15-C16-C17 65° | 0.64
- 3: C1-C2-C3-N4 2°; C3-N4-C5-C6 -134°; C2-C3-C11-N12 55°; N14-N15-C16-C17 58° | 0.81
- 4: C1-C2-C3-N4 120°; C3-N4-C5-C6 -48°; C2-C3-C11-N12 -50°; N14-N15-C16-C17 -10° | 2.12

CC(=O)[C@@H]1C[C@@H](C)C[C@@H](C=O)S1

- 1: C1-C2-C4-C5 -152°; C8-C9-C10-O11 -2°; C2 on C4 axial; C7 on C6 equatorial; C10 on C9 equatorial | 0.00
- 2: C1-C2-C4-C5 -155°; C8-C9-C10-O11 122°; C2 on C4 axial; C7 on C6 equatorial; C10 on C9 equatorial | 0.19
- 3: C1-C2-C4-C5 -156°; C8-C9-C10-O11 20° | 3.24
- 4: C1-C2-C4-C5 -167°; C8-C9-C10-O11 -10°; C2 on C4 equatorial; C7 on C6 axial; C10 on C9 axial | 3.39
- 5: C1-C2-C4-C5 -166°; C8-C9-C10-O11 127°; C2 on C4 equatorial; C7 on C6 axial; C10 on C9 axial | 3.68